Relaxed molecules: computed positions (Å); atoms in no particular order

atom x y z
H1 2.221 -0.372 1.649
H2 2.162 -1.270 0.132
C3 -1.707 0.290 -0.852
H4 -2.103 0.351 -1.864
C5 1.898 -0.326 0.611
H6 2.462 0.467 0.117
C7 -0.310 0.074 1.574
C8 -0.209 0.024 -0.874
H9 0.297 0.817 -1.433
H10 -2.238 -0.508 -0.332
H11 -1.930 1.229 -0.346
C12 0.420 -0.070 0.492
O13 -0.958 0.201 2.539
H14 -0.007 -0.906 -1.412

SMILES: CCC(C)=C=O

---

atom x y z
C1 -1.470 -0.358 -1.867
O2 1.889 -1.013 -0.346
H3 -0.009 -1.922 -1.903
C4 1.050 2.126 2.005
H5 -0.684 1.004 0.369
C6 0.508 -0.697 -0.239
C7 -0.051 -0.860 -1.648
H8 2.304 -0.686 0.459
H9 0.828 1.409 -0.483
H10 -2.080 -1.272 -0.150
H11 0.588 -0.324 -2.343
H12 -3.327 -0.460 -1.074
N13 -2.400 -0.837 -1.003
H14 0.099 -2.525 0.507
O15 1.044 0.812 1.487
H16 0.031 2.482 2.173
H17 0.098 -1.346 1.636
H18 1.584 2.100 2.950
N19 -0.189 -1.572 0.690
H20 1.555 2.812 1.319
C21 0.369 0.736 0.248
O22 -1.740 0.390 -2.788

SMILES: COC[C@](N)(O)CC(N)=O